Proton affinities (computed, gas phase, 298.15 K, ±2 kJ/mol)

**C#CC1CCC(C(=O)O)CC1**

| ion formed | atom | proton affinity (kJ/mol) |
| --- | --- | --- |
| C#CC1CCC(C(O)=[OH+])CC1 | O | 832 |

**C#CC1CCC(C(N)=O)CC1**

| ion formed | atom | proton affinity (kJ/mol) |
| --- | --- | --- |
| C#CC1CCC(C(N)=[OH+])CC1 | O | 896 |